**Geometry and vibrations, computed (gas phase, Å, at the energy minimum)**

**NNc1n[nH]c([C@@H](O)[C@@H]2CCNC[C@@H](C#Cc3ncns3)C2)n1, C13H18N8OS**

Frequencies (harmonic, cm-1): 16, 33, 48, 54, 63, 75, 89, 108, 115, 128, 148, 165, 202, 229, 236, 260, 265, 299, 318, 334, 343, 373, 381, 404, 426, 432, 448, 475, 492, 515, 525, 563, 565, 581, 653, 674, 684, 695, 736, 779, 782, 795, 798, 821, 856, 880, 894, 899, 904, 929, 936, 957, 975, 1032, 1036, 1046, 1063, 1076, 1092, 1115, 1118, 1158, 1168, 1175, 1206, 1208, 1212, 1224, 1232, 1238, 1260, 1284, 1295, 1301, 1302, 1324, 1348, 1351, 1357, 1370, 1379, 1386, 1398, 1413, 1420, 1425, 1437, 1484, 1485, 1493, 1507, 1509, 1516, 1523, 1556, 1598, 1605, 1703, 2293, 2961, 2978, 3018, 3029, 3032, 3042, 3060, 3065, 3078, 3085, 3098, 3232, 3450, 3490, 3550, 3580, 3683, 3794
Zero-point energy: 207.7 kcal/mol
Entropy at 298.15 K (vibrations below 60 cm^-1 counted as 60): 637.1 J/(mol K)
Rotational constants (GHz): 0.268, 0.202, 0.130

41
NNc1n[nH]c([C@@H](O)[C@@H]2CCNC[C@@H](C#Cc3ncns3)C2)n1
S -0.013 2.172 -4.358
N -3.299 -1.485 0.968
C 3.610 -0.028 0.897
C 0.410 1.859 -0.578
C -2.649 -1.435 -0.187
N -1.108 1.434 -5.336
H 2.714 3.086 0.195
N -2.262 -1.590 1.853
O 0.860 -2.916 1.550
C 1.122 -0.497 1.305
H -5.173 -1.804 -1.262
H 2.583 -0.008 2.799
H -4.818 -0.374 -0.589
N -4.636 -0.958 -1.401
H -2.446 -1.687 2.834
H 1.142 -0.609 0.218
C -1.091 -1.590 1.207
H 3.920 -0.828 0.224
H -0.616 0.784 1.532
H 0.180 -1.606 2.917
H -2.665 0.099 -5.009
H 0.672 1.087 2.692
H 0.537 2.936 1.192
N -1.290 -1.496 -0.093
H 4.491 0.265 1.484
N 3.115 1.054 0.055
C 0.268 -1.657 1.829
C 0.951 2.014 0.772
H 0.756 -3.067 0.605
C 0.468 0.846 1.644
C 2.481 2.169 0.735
H 2.802 -1.596 2.096
N -3.269 -1.326 -1.407
H -2.734 -0.755 -2.051
C -0.636 1.425 -2.944
N -1.653 0.635 -3.229
C 2.547 -0.563 1.858
C -0.098 1.649 -1.656
H 2.841 2.298 1.764
H 3.850 1.380 -0.552
C -1.868 0.682 -4.573

**NNc1n[nH]c([C@@H](O)[C@H]2CCNC[C@@H](C#Cc3ncns3)C2)n1, C13H18N8OS**

Frequencies (harmonic, cm-1): 6, 15, 22, 40, 49, 64, 74, 97, 113, 136, 147, 161, 201, 211, 238, 254, 277, 297, 320, 347, 358, 370, 373, 410, 459, 472, 514, 518, 531, 568, 579, 598, 603, 649, 653, 690, 702, 724, 768, 780, 790, 793, 808, 830, 862, 870, 876, 900, 911, 928, 938, 964, 973, 1025, 1028, 1044, 1059, 1080, 1086, 1109, 1138, 1153, 1167, 1180, 1194, 1220, 1223, 1239, 1264, 1271, 1278, 1291, 1299, 1317, 1325, 1336, 1340, 1348, 1353, 1360, 1384, 1393, 1395, 1405, 1416, 1434, 1472, 1489, 1492, 1503, 1504, 1508, 1514, 1517, 1525, 1591, 1603, 1705, 2298, 2989, 2995, 3004, 3045, 3049, 3059, 3061, 3079, 3091, 3099, 3104, 3233, 3415, 3467, 3527, 3563, 3604, 3678
Zero-point energy: 208.4 kcal/mol
Entropy at 298.15 K (vibrations below 60 cm^-1 counted as 60): 639.5 J/(mol K)
Rotational constants (GHz): 0.279, 0.118, 0.091

41
NNc1n[nH]c([C@@H](O)[C@H]2CCNC[C@@H](C#Cc3ncns3)C2)n1
H -1.393 -2.233 -0.045
H 1.167 -2.263 1.872
N -1.735 1.180 -2.532
C -1.610 0.117 0.325
H -0.979 -1.828 -3.063
H -2.736 2.975 -4.087
N -0.768 -0.075 -4.161
N -0.888 -2.257 1.714
N 6.880 0.894 1.119
H -2.941 -2.273 1.804
C -2.133 -1.646 2.180
H 0.371 -1.659 3.327
N -0.922 2.262 -4.516
O -1.905 -2.043 -0.859
C 0.540 -0.208 1.731
H -1.962 0.496 2.404
C 3.154 0.333 1.758
C 4.543 0.609 1.737
N -1.827 3.340 -4.355
H 0.353 0.931 -0.079
H 0.072 0.483 2.434
H -3.372 -0.021 1.536
H -3.288 -0.529 -0.836
S 5.524 0.381 0.346
H 7.279 1.567 3.041
C -2.304 -0.215 1.653
H -1.865 1.158 0.116
H 0.272 -0.798 -0.308
C -1.696 -0.088 -2.148
H -0.890 -3.237 1.965
C -1.151 1.127 -3.760
C 1.969 0.097 1.739
H -1.502 3.883 -3.567
C -2.200 -0.659 -0.858
H -2.200 -1.640 3.274
C 6.535 1.202 2.350
N 5.243 1.065 2.755
C -0.063 0.015 0.339
C 0.337 -1.656 2.232
H -0.787 2.049 -5.490
N -1.123 -0.835 -3.088

**COc1cc(C)cc(S(N)(=O)=O)c1, C8H11NO3S**

Frequencies (harmonic, cm-1): 21, 34, 88, 105, 132, 154, 211, 218, 220, 277, 294, 309, 326, 390, 435, 479, 481, 533, 549, 567, 603, 616, 634, 697, 855, 870, 878, 912, 923, 953, 1010, 1023, 1065, 1091, 1103, 1136, 1183, 1186, 1196, 1225, 1283, 1317, 1362, 1411, 1419, 1461, 1481, 1492, 1498, 1507, 1514, 1519, 1589, 1631, 1659, 3026, 3044, 3096, 3112, 3134, 3163, 3190, 3205, 3234, 3541, 3658
Zero-point energy: 118.0 kcal/mol
Entropy at 298.15 K (vibrations below 60 cm^-1 counted as 60): 480.7 J/(mol K)
Rotational constants (GHz): 0.945, 0.543, 0.373

24
COc1cc(C)cc(S(N)(=O)=O)c1
H 3.027 -2.563 -0.175
C 0.134 0.867 0.383
O -1.462 -1.626 -1.770
O 0.996 3.030 1.505
H 3.535 -1.248 0.890
H -2.701 -0.084 -2.401
C 1.399 0.322 0.504
H -1.817 2.196 2.770
H -3.259 -0.972 -0.961
H -1.834 0.749 -0.452
H 2.154 0.837 1.081
C 1.686 -0.885 -0.142
O -1.299 3.015 0.513
S -0.239 2.371 1.222
C -0.873 0.266 -0.371
C -0.581 -0.934 -1.006
H 0.881 -2.437 -1.393
C -2.753 -1.064 -1.924
N -0.870 1.866 2.656
C 0.690 -1.502 -0.883
H -0.270 2.111 3.429
C 3.062 -1.482 -0.062
H 3.697 -1.083 -0.854
H -3.303 -1.750 -2.559

**C=C/C=C(\C(=O)C(=O)O)c1ccc(Cl)cc1, C12H9ClO3**

Frequencies (harmonic, cm-1): 37, 44, 51, 60, 86, 126, 147, 162, 213, 250, 272, 300, 337, 359, 394, 415, 416, 485, 500, 524, 597, 626, 647, 671, 714, 724, 735, 757, 836, 838, 845, 934, 947, 952, 961, 968, 981, 1021, 1035, 1097, 1123, 1126, 1200, 1211, 1231, 1289, 1294, 1325, 1328, 1362, 1407, 1431, 1461, 1531, 1610, 1622, 1646, 1668, 1721, 1844, 3147, 3150, 3170, 3191, 3205, 3214, 3215, 3249, 3663
Zero-point energy: 113.9 kcal/mol
Entropy at 298.15 K (vibrations below 60 cm^-1 counted as 60): 518.0 J/(mol K)
Rotational constants (GHz): 0.749, 0.265, 0.213

25
C=C/C=C(\C(=O)C(=O)O)c1ccc(Cl)cc1
H -0.500 -1.840 -1.343
O 1.874 1.568 1.549
C -3.135 0.464 0.291
C -0.816 -0.086 -0.148
H 1.071 -0.171 -1.983
H 3.373 0.701 -0.088
C 2.908 0.395 -1.014
H 4.711 0.447 -2.116
H -3.881 1.096 0.749
C 0.617 0.236 0.007
H 3.195 -0.024 -3.064
O 1.000 0.423 3.719
H 1.546 1.189 3.475
H -2.910 -2.305 -1.653
C -3.525 -0.625 -0.475
C 1.087 0.664 1.343
C 1.481 0.146 -1.029
C -2.585 -1.453 -1.075
Cl -5.209 -0.962 -0.679
C -1.781 0.727 0.449
O -0.044 -1.137 2.506
C -1.235 -1.180 -0.906
C 0.592 -0.126 2.575
C 3.647 0.265 -2.124
H -1.479 1.587 1.033

**CC(=O)[C@@](C)(c1ccc(F)cc1)[C@@H](O)F, C11H12F2O2**

Frequencies (harmonic, cm-1): 44, 56, 68, 109, 135, 166, 182, 227, 273, 297, 305, 335, 342, 379, 381, 423, 432, 490, 510, 546, 560, 607, 624, 646, 694, 713, 738, 815, 830, 849, 864, 941, 964, 981, 982, 1007, 1034, 1038, 1102, 1111, 1140, 1158, 1189, 1200, 1247, 1275, 1287, 1315, 1336, 1356, 1369, 1396, 1416, 1442, 1470, 1484, 1491, 1513, 1517, 1553, 1640, 1657, 1748, 3050, 3052, 3087, 3124, 3127, 3147, 3166, 3204, 3207, 3220, 3221, 3675
Zero-point energy: 133.3 kcal/mol
Entropy at 298.15 K (vibrations below 60 cm^-1 counted as 60): 490.5 J/(mol K)
Rotational constants (GHz): 1.081, 0.367, 0.362

27
CC(=O)[C@@](C)(c1ccc(F)cc1)[C@@H](O)F
C -0.046 0.322 -2.968
H -2.316 0.427 1.856
H 2.040 -0.717 0.108
C 1.302 0.045 -3.078
H 0.924 -2.013 1.894
O 1.119 -0.238 2.500
H -1.365 -2.231 0.332
C -0.646 0.229 -1.716
C -0.764 -1.765 1.113
C -1.950 0.399 0.834
C 2.065 -0.325 -1.985
H 0.323 2.335 0.860
H 1.219 2.251 2.403
C 0.363 0.404 1.796
C 1.448 -0.419 -0.745
C 0.087 -0.142 -0.588
O 0.378 -2.497 1.255
C -0.571 -0.269 0.785
H -0.610 0.607 -3.844
F -1.512 -1.833 2.288
H 3.116 -0.536 -2.111
H -1.918 1.411 0.438
C 0.344 1.907 1.861
F 1.890 0.139 -4.280
H -1.699 0.450 -1.637
H -0.555 2.237 2.382
H -2.666 -0.176 0.247